Computed effects of one substituent (isolated molecules, 298.15 K, ±2 kJ/mol)

Bond dissociation enthalpy

substituent: molecule | product | bond dissociation enthalpy (kJ/mol)
- isopropyl: CC(C)c1cccc(OCc2ccccc2)c1 | CC(C)c1[c]ccc(OCc2ccccc2)c1 + [H] | 472.5
- methoxy: COc1cccc(OCc2ccccc2)c1 | COc1[c]ccc(OCc2ccccc2)c1 + [H] | 475.2
- methylthio: CSc1cccc(OCc2ccccc2)c1 | CSc1[c]ccc(OCc2ccccc2)c1 + [H] | 478.1
- ethynyl: C#Cc1cccc(OCc2ccccc2)c1 | C#Cc1[c]ccc(OCc2ccccc2)c1 + [H] | 480.6
- chloro: Clc1cccc(OCc2ccccc2)c1 | Clc1[c]ccc(OCc2ccccc2)c1 + [H] | 482.8

Deprotonation enthalpy

substituent: molecule | product | deprotonation enthalpy (kJ/mol)
- nitro: CC(=O)C(=O)C[N+](=O)[O-] | CC(=O)C(=O)[CH-][N+](=O)[O-] | 1356.5
- 4-cyanophenyl: CC(=O)C(=O)Cc1ccc(C#N)cc1 | CC(=O)C(=O)[CH-]c1ccc(C#N)cc1 | 1366.2
- cyano: CC(=O)C(=O)CC#N | CC(=O)C(=O)[CH-]C#N | 1370.4
- 4-methoxyphenyl: COc1ccc(CC(=O)C(C)=O)cc1 | COc1ccc([CH-]C(=O)C(C)=O)cc1 | 1424.3
- cyclopropyl: CC(=O)C(=O)CC1CC1 | CC(=O)C(=O)[CH-]C1CC1 | 1471.4

Hydrogenation of the C=C bond with [H][H]

substituent: molecule | product | reaction enthalpy (kJ/mol)
- ethynyl: C#CCOC(=O)C=C | C#CCOC(=O)CC | -128.3
- 4-fluorophenyl: C=CC(=O)OCc1ccc(F)cc1 | CCC(=O)OCc1ccc(F)cc1 | -128.1
- H: C=CC(=O)OC | CCC(=O)OC | -127.8
- ethyl: C=CC(=O)OCCC | CCCOC(=O)CC | -127.6
- isopropyl: C=CC(=O)OCC(C)C | CCC(=O)OCC(C)C | -127.6